**Conformers (calculated, isolated molecules, atoms numbered as in the SMILES, hydrogens last, ±0.1 kcal/mol)**

CC(C)C1=CCC[C@H]1C

conformer,shape,ΔE (kcal/mol)
1,C1-C2-C4-C5 -8°,0.00
2,C1-C2-C4-C5 -94°,1.46

c1nc(C[C@H]2CCCC[C@H]3SCC[C@@H]3S2)ns1

conformer,shape,ΔE (kcal/mol)
1,N2-C3-C4-C5 -56°; C3-C4-C5-C6 179°,0.00
2,N2-C3-C4-C5 77°; C3-C4-C5-C6 -64°,0.16
3,N2-C3-C4-C5 -99°; C3-C4-C5-C6 -64°,0.72
4,N2-C3-C4-C5 -113°; C3-C4-C5-C6 59°,1.23
5,N2-C3-C4-C5 -59°; C3-C4-C5-C6 176°,1.38

c1nc(C[C@H]2CCCC[C@@H]3SCC[C@@H]3S2)ns1

conformer,shape,ΔE (kcal/mol)
1,N2-C3-C4-C5 -61°; C3-C4-C5-C6 179°,0.00
2,N2-C3-C4-C5 109°; C3-C4-C5-C6 -178°,0.54
3,N2-C3-C4-C5 63°; C3-C4-C5-C6 -75°,0.65
4,N2-C3-C4-C5 58°; C3-C4-C5-C6 59°,0.94
5,N2-C3-C4-C5 62°; C3-C4-C5-C6 57°,1.00